## Acidities (computed, gas phase, 298.15 K, machine-learned potential, ±2 kJ/mol)

### C=Cc1csc(S(C)(=O)=O)n1

ion formed: atom | deprotonation enthalpy (kJ/mol)
C=Cc1csc(S([CH2-])(=O)=O)n1: C | 1487.9

### C=Cc1nc(C(N)=O)cs1

C=Cc1nc(C([NH-])=O)cs1: N | 1504.3